Distorted molecules: calculated positions (Å) and forces (meV/Å, ±9); atoms in the order of the SMILES, hydrogens last

**CP(C)[C@H](O)/C=C\C1CC1**

Energy above the relaxed shape: 1274 meV

25
positions, forces
C 1.879 -0.628 0.977 -5369 683 -4956
P 2.298 0.687 -0.201 520 1742 985
C 1.933 2.114 0.971 284 580 -682
C 0.777 0.845 -1.258 1469 -1083 -2401
O 1.027 1.871 -2.281 -1995 -388 1556
C -0.449 1.182 -0.620 -3098 -2690 1477
C -1.405 0.275 -0.200 1279 422 -293
C -1.351 -1.211 -0.364 -1844 1059 -575
C -2.749 -1.938 -0.569 -46 2649 1675
C -1.894 -2.069 0.684 -1156 -461 2809
H 1.845 -1.509 0.380 271 -1102 -446
H 2.472 -0.780 1.722 3609 -454 4573
H 0.798 -0.516 1.237 853 156 467
H 2.736 2.222 1.694 184 -194 75
H 1.898 3.098 0.431 -236 -989 382
H 1.008 1.912 1.528 135 205 -278
H 0.710 -0.159 -1.774 -98 862 409
H 1.889 1.749 -2.592 2016 -298 -712
H -0.641 2.173 -0.384 -110 1786 237
H -2.286 0.628 0.367 559 -53 -421
H -0.602 -1.658 -0.941 1129 -211 -777
H -2.762 -2.732 -1.261 -171 -626 -579
H -3.666 -1.230 -0.490 1738 -1558 -279
H -2.284 -1.498 1.626 712 -1278 -1796
H -1.396 -3.048 0.942 -637 1241 -450

**BrCC=C=Cc1ccccc1**

Energy above the relaxed shape: 1467 meV

20
positions, forces
Br -3.478 0.339 2.725 323 -411 107
C -2.243 -1.200 2.795 769 47 -3550
C -0.805 -0.779 2.706 1426 703 -2017
C -0.010 -0.879 1.601 -1382 -1337 1848
C 0.751 -1.176 0.556 -3947 5752 480
C 0.784 -0.175 -0.582 931 -1359 1606
C 1.751 -0.527 -1.543 -3836 7037 -1648
C 1.819 0.470 -2.597 -1028 -436 -252
C 0.940 1.629 -2.746 1294 -3799 3100
C 0.032 1.836 -1.692 1792 -968 102
C 0.010 1.026 -0.558 967 -1773 -2064
H -2.463 -1.850 1.896 9 942 894
H -2.469 -1.773 3.620 -482 -766 2072
H -0.395 -0.139 3.474 -101 -111 429
H 1.280 -2.000 0.496 2557 -3862 -218
H 2.312 -1.351 -1.509 2020 -2938 88
H 2.443 0.204 -3.430 453 318 -256
H 1.072 2.267 -3.552 -1 1000 -1306
H -0.541 2.689 -1.689 -1431 1754 -115
H -0.726 1.162 0.193 -332 204 701

**O/N=C(\Cc1ccncc1)B(O)O**

Energy above the relaxed shape: 5995 meV

22
positions, forces
O -0.563 -0.844 2.596 4366 2940 6297
N -1.205 -1.240 1.616 -3135 -10530 3870
C -1.482 -0.568 0.701 1962 8731 -5672
C -0.725 0.825 0.633 -4659 2870 -131
C 0.636 0.784 0.065 -2588 -265 -519
C 1.720 0.719 0.787 6462 246 7128
C 3.164 0.681 0.307 -15628 -516 -11921
N 3.243 0.659 -1.086 -66 741 1594
C 2.059 0.793 -1.838 3591 -1081 -1874
C 0.831 0.766 -1.288 -3804 1137 -4918
B -2.203 -1.104 -0.492 -889 -761 -1919
O -2.621 -2.363 -0.468 -871 -1260 -433
O -2.417 -0.439 -1.654 2518 2966 2729
H -0.535 -1.413 3.436 -640 357 -2642
H -1.456 1.445 -0.139 2044 -1212 1807
H -0.857 1.415 1.667 730 -1477 -2247
H 1.632 0.781 2.104 71 -247 -4106
H 3.808 0.732 0.904 10153 417 8135
H 2.228 0.801 -3.058 -428 31 3519
H -0.137 0.910 -2.145 2803 -581 2990
H -2.460 -2.755 0.377 211 -474 785
H -2.946 -0.842 -2.256 -2203 -2033 -2472